## Bond dissociation enthalpy by substituent (calculated, isolated molecules, 298.15 K, machine-learned potential, ±2 kJ/mol)

{"substituent": "hydroxy", "molecule": "NC(=O)c1ncccc1O", "product": "NC(=O)c1nc[c]cc1O + [H]", "bond_dissociation_enthalpy_kj_per_mol": 473.2}
{"substituent": "tert-butyl", "molecule": "CC(C)(C)c1cccnc1C(N)=O", "product": "CC(C)(C)c1c[c]cnc1C(N)=O + [H]", "bond_dissociation_enthalpy_kj_per_mol": 473.4}
{"substituent": "isopropyl", "molecule": "CC(C)c1cccnc1C(N)=O", "product": "CC(C)c1c[c]cnc1C(N)=O + [H]", "bond_dissociation_enthalpy_kj_per_mol": 473.8}
{"substituent": "methylthio", "molecule": "CSc1cccnc1C(N)=O", "product": "CSc1c[c]cnc1C(N)=O + [H]", "bond_dissociation_enthalpy_kj_per_mol": 474.2}
{"substituent": "allyl", "molecule": "C=CCc1cccnc1C(N)=O", "product": "C=CCc1c[c]cnc1C(N)=O + [H]", "bond_dissociation_enthalpy_kj_per_mol": 474.7}
{"substituent": "vinyl", "molecule": "C=Cc1cccnc1C(N)=O", "product": "C=Cc1c[c]cnc1C(N)=O + [H]", "bond_dissociation_enthalpy_kj_per_mol": 475.0}
{"substituent": "acetoxy", "molecule": "CC(=O)Oc1cccnc1C(N)=O", "product": "CC(=O)Oc1c[c]cnc1C(N)=O + [H]", "bond_dissociation_enthalpy_kj_per_mol": 475.5}
{"substituent": "hydroxymethyl", "molecule": "NC(=O)c1ncccc1CO", "product": "NC(=O)c1nc[c]cc1CO + [H]", "bond_dissociation_enthalpy_kj_per_mol": 475.5}
{"substituent": "H", "molecule": "NC(=O)c1ccccn1 (2-carbamoylpyridine)", "product": "NC(=O)c1cc[c]cn1 + [H]", "bond_dissociation_enthalpy_kj_per_mol": 476.0}
{"substituent": "formyl", "molecule": "NC(=O)c1ncccc1C=O", "product": "NC(=O)c1nc[c]cc1C=O + [H]", "bond_dissociation_enthalpy_kj_per_mol": 476.5}
{"substituent": "carboxy", "molecule": "NC(=O)c1ncccc1C(=O)O", "product": "NC(=O)c1nc[c]cc1C(=O)O + [H]", "bond_dissociation_enthalpy_kj_per_mol": 477.5}

{"substituent": "propynyl", "molecule": "C#CCCSCC#CC", "product": "C#CCCS[CH]C#CC + [H]", "bond_dissociation_enthalpy_kj_per_mol": 342.8}
{"substituent": "ethynyl", "molecule": "C#CCCSCC#C", "product": "C#C[CH]SCCC#C + [H]", "bond_dissociation_enthalpy_kj_per_mol": 345.8}
{"substituent": "cyclopropyl", "molecule": "C#CCCSCC1CC1", "product": "C#CCCS[CH]C1CC1 + [H]", "bond_dissociation_enthalpy_kj_per_mol": 384.0}
{"substituent": "2-oxopropyl", "molecule": "C#CCCSCCC(C)=O", "product": "C#CCCS[CH]CC(C)=O + [H]", "bond_dissociation_enthalpy_kj_per_mol": 387.5}
{"substituent": "H", "molecule": "C#CCCSC", "product": "C#CCCS[CH2] + [H]", "bond_dissociation_enthalpy_kj_per_mol": 390.7}
{"substituent": "trifluoromethoxy", "molecule": "C#CCCSCOC(F)(F)F", "product": "C#CCCS[CH]OC(F)(F)F + [H]", "bond_dissociation_enthalpy_kj_per_mol": 393.6}
{"substituent": "fluoro", "molecule": "C#CCCSCF", "product": "C#CCCS[CH]F + [H]", "bond_dissociation_enthalpy_kj_per_mol": 401.0}

{"substituent": "nitro", "molecule": "O=[N+]([O-])CC(O)COP(=O)(O)O", "product": "O=[N+]([O-])C[CH]O + [CH2]OP(=O)(O)O", "bond_dissociation_enthalpy_kj_per_mol": 368.4}
{"substituent": "trifluoromethyl", "molecule": "O=P(O)(O)OCC(O)CC(F)(F)F", "product": "[CH2]OP(=O)(O)O + O[CH]CC(F)(F)F", "bond_dissociation_enthalpy_kj_per_mol": 371.8}
{"substituent": "methylthio", "molecule": "CSCC(O)COP(=O)(O)O", "product": "CSC[CH]O + [CH2]OP(=O)(O)O", "bond_dissociation_enthalpy_kj_per_mol": 372.6}
{"substituent": "tert-butyl", "molecule": "CC(C)(C)CC(O)COP(=O)(O)O", "product": "CC(C)(C)C[CH]O + [CH2]OP(=O)(O)O", "bond_dissociation_enthalpy_kj_per_mol": 378.5}
{"substituent": "benzyl", "molecule": "O=P(O)(O)OCC(O)CCc1ccccc1", "product": "[CH2]OP(=O)(O)O + O[CH]CCc1ccccc1", "bond_dissociation_enthalpy_kj_per_mol": 379.1}
{"substituent": "carbamoyl", "molecule": "NC(=O)CC(O)COP(=O)(O)O", "product": "NC(=O)C[CH]O + [CH2]OP(=O)(O)O", "bond_dissociation_enthalpy_kj_per_mol": 381.8}
{"substituent": "H", "molecule": "CC(O)COP(=O)(O)O", "product": "C[CH]O + [CH2]OP(=O)(O)O", "bond_dissociation_enthalpy_kj_per_mol": 385.6}
{"substituent": "cyano", "molecule": "N#CCC(O)COP(=O)(O)O", "product": "N#CC[CH]O + [CH2]OP(=O)(O)O", "bond_dissociation_enthalpy_kj_per_mol": 400.9}